**Enthalpies of isomers of C4H4BrNO, computed (isolated molecules, 298.15 K, ±0.7 kJ/mol)**

isomer,relative enthalpy (kJ/mol)
N#C/C=C(/O)CBr,3
N#C/C=C(\O)CBr,0